# Conformers of C[C@H](CN(C)C)c1nnon1, calculated (isolated molecules, atoms numbered as in the SMILES, hydrogens last, from a machine-learned potential, ±0.1 kcal/mol)

{"conformer": "1", "shape": "C1-C2-C3-N4 -173°; C2-C3-N4-C5 168°; C1-C2-C7-N8 64°", "relative_energy_kcal_per_mol": 0.00}
{"conformer": "2", "shape": "C1-C2-C3-N4 -173°; C2-C3-N4-C5 169°; C1-C2-C7-N8 -138°", "relative_energy_kcal_per_mol": 0.81}
{"conformer": "3", "shape": "C1-C2-C3-N4 57°; C2-C3-N4-C5 -168°; C1-C2-C7-N8 59°", "relative_energy_kcal_per_mol": 0.95}
{"conformer": "4", "shape": "C1-C2-C3-N4 58°; C2-C3-N4-C5 70°; C1-C2-C7-N8 -121°", "relative_energy_kcal_per_mol": 1.75}
{"conformer": "5", "shape": "C1-C2-C3-N4 -46°; C2-C3-N4-C5 -70°; C1-C2-C7-N8 180°", "relative_energy_kcal_per_mol": 2.32}